# Reaction thermochemistry (computed, isolated molecules, 298.15 K, ±0.7 kcal/mol)

| reaction | type | reaction enthalpy (kcal/mol) |
| --- | --- | --- |
| CC(=O)C1CC(C#N)CCC1=O + CO → COC(C)(O)C1CC(C#N)CCC1=O | addition of methanol to the carbonyl group | -9.6 |
| CC(=O)C1CC(C#N)CCC1=O + C → C#N + CC(=O)C1CC(C)CCC1=O | exchange of groups with methane | 8.7 |
| CC(=O)C1CC(C#N)CCC1=O + O → CC(=O)C1CC(C#N)CCC1(O)O | hydration of the carbonyl group | -11.2 |
| CC(=O)C1CC(C#N)CCC1=O + [H][H] → CC(=O)C1CC(C#N)CCC1O | hydrogenation of the C=O bond | -18.9 |